Tautomers (computed, isolated molecules, 298.15 K, machine-learned potential, ±1.9 kJ/mol)

tautomer A: tautomer B; ΔH (A to B) (kJ/mol); ΔG (A to B) (kJ/mol)
- CC(=O)NCC(C)[N+](=O)[O-]: CC(O)=NCC(C)=[N+]([O-])O; 91.9; 96.2
- CC(=O)NCC(C)[N+](=O)[O-]: C=C(O)NCC(C)=[N+]([O-])O; 158.4; 160.6
- CC(=O)NCC(C)[N+](=O)[O-]: CC(O)=NCC(C)[N+](=O)[O-]; 54.5; 57.1
- CC(=O)NCC(C)[N+](=O)[O-]: CC(=O)NCC(C)=[N+]([O-])O; 47.9; 46.8
- CC(=O)NCC(C)c1ccccc1: C=C(O)NCC(C)c1ccccc1; 104.7; 108.6
- CC(=O)NCC(C)c1ccccc1: CC(O)=NCC(C)c1ccccc1; 59.6; 59.7